# Heats of reaction, calculated (isolated molecules, 298.15 K, machine-learned potential, ±4 kJ/mol)

{"reaction": "C#Cc1ccc2ccc([N+](=O)[O-])cc2n1 + C (methane) ⇌ C#C (acetylene) + Cc1ccc2ccc([N+](=O)[O-])cc2n1", "type": "exchange of groups with methane", "delta_h_kj_per_mol": 16}
{"reaction": "C#Cc1ccc2ccc([N+](=O)[O-])cc2n1 + O[N+](=O)[O-] (nitric acid) ⇌ C#Cc1nc2cc([N+](=O)[O-])ccc2cc1[N+](=O)[O-] + O (water)", "type": "nitration of the aromatic ring with nitric acid", "delta_h_kj_per_mol": -92}
{"reaction": "C#Cc1ccc2ccc([N+](=O)[O-])cc2n1 + 3 [H][H] (hydrogen) ⇌ C#Cc1ccc2ccc(N)cc2n1 + 2 O (water)", "type": "reduction of the nitro group with hydrogen", "delta_h_kj_per_mol": -467}
{"reaction": "C#Cc1ccc2ccc([N+](=O)[O-])cc2n1 + ClCl (chlorine) ⇌ C#Cc1cc(Cl)c2ccc([N+](=O)[O-])cc2n1 + Cl (hydrogen chloride)", "type": "chlorination of the aromatic ring", "delta_h_kj_per_mol": -119}
{"reaction": "C#Cc1ccc2ccc([N+](=O)[O-])cc2n1 + ClCl (chlorine) ⇌ C#Cc1ccc2cc(Cl)c([N+](=O)[O-])cc2n1 + Cl (hydrogen chloride)", "type": "chlorination of the aromatic ring", "delta_h_kj_per_mol": -91}
{"reaction": "C#Cc1ccc2ccc([N+](=O)[O-])cc2n1 + [H][H] (hydrogen) ⇌ C=Cc1ccc2ccc([N+](=O)[O-])cc2n1", "type": "hydrogenation of the C#C bond to C=C", "delta_h_kj_per_mol": -186}
{"reaction": "C#Cc1ccc2ccc([N+](=O)[O-])cc2n1 + O[N+](=O)[O-] (nitric acid) ⇌ C#Cc1ccc2ccc([N+](=O)[O-])c([N+](=O)[O-])c2n1 + O (water)", "type": "nitration of the aromatic ring with nitric acid", "delta_h_kj_per_mol": -70}
{"reaction": "C#Cc1ccc2ccc([N+](=O)[O-])nc2c1 + [H][H] (hydrogen) ⇌ C=Cc1ccc2ccc([N+](=O)[O-])nc2c1", "type": "hydrogenation of the C#C bond to C=C", "delta_h_kj_per_mol": -176}
{"reaction": "C#Cc1ccc2ccc([N+](=O)[O-])nc2c1 + O[N+](=O)[O-] (nitric acid) ⇌ C#Cc1ccc2cc([N+](=O)[O-])c([N+](=O)[O-])nc2c1 + O (water)", "type": "nitration of the aromatic ring with nitric acid", "delta_h_kj_per_mol": -81}
{"reaction": "C#Cc1ccc2ccc([N+](=O)[O-])nc2c1 + O[N+](=O)[O-] (nitric acid) ⇌ C#Cc1cc2nc([N+](=O)[O-])ccc2cc1[N+](=O)[O-] + O (water)", "type": "nitration of the aromatic ring with nitric acid", "delta_h_kj_per_mol": -97}
{"reaction": "C#Cc1ccc2ccc([N+](=O)[O-])nc2c1 + C (methane) ⇌ C#C (acetylene) + Cc1ccc2ccc([N+](=O)[O-])nc2c1", "type": "exchange of groups with methane", "delta_h_kj_per_mol": 27}
{"reaction": "C#Cc1ccc2ccc([N+](=O)[O-])nc2c1 + ClCl (chlorine) ⇌ C#Cc1cc2nc([N+](=O)[O-])ccc2cc1Cl + Cl (hydrogen chloride)", "type": "chlorination of the aromatic ring", "delta_h_kj_per_mol": -115}
{"reaction": "C#Cc1ccc2ccc([N+](=O)[O-])nc2c1 + 3 [H][H] (hydrogen) ⇌ C#Cc1ccc2ccc(N)nc2c1 + 2 O (water)", "type": "reduction of the nitro group with hydrogen", "delta_h_kj_per_mol": -498}
{"reaction": "C#Cc1ccc2ccc([N+](=O)[O-])nc2c1 + ClCl (chlorine) ⇌ C#Cc1ccc2c(Cl)cc([N+](=O)[O-])nc2c1 + Cl (hydrogen chloride)", "type": "chlorination of the aromatic ring", "delta_h_kj_per_mol": -118}
{"reaction": "C#Cc1ccc2ccccc2n1 + ClCl (chlorine) ⇌ C#Cc1ccc2cc(Cl)ccc2n1 + Cl (hydrogen chloride)", "type": "chlorination of the aromatic ring", "delta_h_kj_per_mol": -122}
{"reaction": "C#Cc1ccc2ccccc2n1 + C (methane) ⇌ C#C (acetylene) + Cc1ccc2ccccc2n1", "type": "exchange of groups with methane", "delta_h_kj_per_mol": 19}
{"reaction": "C#Cc1ccc2ccccc2n1 + O[N+](=O)[O-] (nitric acid) ⇌ C#Cc1ccc2cc([N+](=O)[O-])ccc2n1 + O (water)", "type": "nitration of the aromatic ring with nitric acid", "delta_h_kj_per_mol": -125}
{"reaction": "C#Cc1ccc2ccccc2n1 + [H][H] (hydrogen) ⇌ C=Cc1ccc2ccccc2n1", "type": "hydrogenation of the C#C bond to C=C", "delta_h_kj_per_mol": -184}
{"reaction": "C#Cc1ccc2ccccc2n1 + ClCl (chlorine) ⇌ C#Cc1nc2ccccc2cc1Cl + Cl (hydrogen chloride)", "type": "chlorination of the aromatic ring", "delta_h_kj_per_mol": -114}
{"reaction": "C#Cc1ccc2ccccc2n1 + O[N+](=O)[O-] (nitric acid) ⇌ C#Cc1ccc2cccc([N+](=O)[O-])c2n1 + O (water)", "type": "nitration of the aromatic ring with nitric acid", "delta_h_kj_per_mol": -98}
{"reaction": "C=Cc1ccc2ccc(-c3ccccc3)cc2n1 + Cl (hydrogen chloride) ⇌ ClCCc1ccc2ccc(-c3ccccc3)cc2n1", "type": "addition of hydrogen chloride to the C=C bond", "delta_h_kj_per_mol": -56}
{"reaction": "C=Cc1ccc2ccc(-c3ccccc3)cc2n1 + O (water) ⇌ OCCc1ccc2ccc(-c3ccccc3)cc2n1", "type": "addition of water to the C=C bond", "delta_h_kj_per_mol": -41}
{"reaction": "C=Cc1ccc2ccc(-c3ccccc3)cc2n1 + O (water) ⇌ CC(O)c1ccc2ccc(-c3ccccc3)cc2n1", "type": "addition of water to the C=C bond", "delta_h_kj_per_mol": -52}
{"reaction": "C=Cc1ccc2ccc(-c3ccccc3)cc2n1 + BrBr (bromine) ⇌ BrCC(Br)c1ccc2ccc(-c3ccccc3)cc2n1", "type": "addition of bromine to the C=C bond", "delta_h_kj_per_mol": -114}
{"reaction": "C=Cc1ccc2ccc(-c3ccccc3)cc2n1 + C (methane) ⇌ C=C (ethylene) + Cc1ccc2ccc(-c3ccccc3)cc2n1", "type": "exchange of groups with methane", "delta_h_kj_per_mol": 27}
{"reaction": "C=Cc1ccc2ccc(-c3ccccc3)cc2n1 + Cl (hydrogen chloride) ⇌ CC(Cl)c1ccc2ccc(-c3ccccc3)cc2n1", "type": "addition of hydrogen chloride to the C=C bond", "delta_h_kj_per_mol": -61}
{"reaction": "C=Cc1ccc2ccc(-c3ccccc3)cc2n1 + Br (hydrogen bromide) ⇌ BrCCc1ccc2ccc(-c3ccccc3)cc2n1", "type": "addition of hydrogen bromide to the C=C bond", "delta_h_kj_per_mol": -66}
{"reaction": "C=Cc1ccc2ccc(-c3ccccc3)cc2n1 + O[N+](=O)[O-] (nitric acid) ⇌ C=Cc1ccc2ccc(-c3cccc([N+](=O)[O-])c3)cc2n1 + O (water)", "type": "nitration of the aromatic ring with nitric acid", "delta_h_kj_per_mol": -128}
{"reaction": "C=Cc1ccc2ccc(C#N)cc2n1 + BrBr (bromine) ⇌ N#Cc1ccc2ccc(C(Br)CBr)nc2c1", "type": "addition of bromine to the C=C bond", "delta_h_kj_per_mol": -111}
{"reaction": "C=Cc1ccc2ccc(C#N)cc2n1 + O (water) ⇌ CC(O)c1ccc2ccc(C#N)cc2n1", "type": "addition of water to the C=C bond", "delta_h_kj_per_mol": -49}
{"reaction": "C=Cc1ccc2ccc(C#N)cc2n1 + [H][H] (hydrogen) ⇌ CCc1ccc2ccc(C#N)cc2n1", "type": "hydrogenation of the C=C bond", "delta_h_kj_per_mol": -120}
{"reaction": "C=Cc1ccc2ccc(C#N)cc2n1 + O[N+](=O)[O-] (nitric acid) ⇌ C=Cc1ccc2cc([N+](=O)[O-])c(C#N)cc2n1 + O (water)", "type": "nitration of the aromatic ring with nitric acid", "delta_h_kj_per_mol": -98}
{"reaction": "C=Cc1ccc2ccc(C#N)cc2n1 + O[N+](=O)[O-] (nitric acid) ⇌ C=Cc1nc2cc(C#N)ccc2cc1[N+](=O)[O-] + O (water)", "type": "nitration of the aromatic ring with nitric acid", "delta_h_kj_per_mol": -98}
{"reaction": "C=Cc1ccc2ccc(C#N)cc2n1 + ClCl (chlorine) ⇌ C=Cc1ccc2c(Cl)cc(C#N)cc2n1 + Cl (hydrogen chloride)", "type": "chlorination of the aromatic ring", "delta_h_kj_per_mol": -118}
{"reaction": "C=Cc1ccc2ccc(C#N)cc2n1 + ClCl (chlorine) ⇌ C=Cc1cc(Cl)c2ccc(C#N)cc2n1 + Cl (hydrogen chloride)", "type": "chlorination of the aromatic ring", "delta_h_kj_per_mol": -121}
{"reaction": "C=Cc1ccc2ccc(C#N)cc2n1 + Cl (hydrogen chloride) ⇌ N#Cc1ccc2ccc(CCCl)nc2c1", "type": "addition of hydrogen chloride to the C=C bond", "delta_h_kj_per_mol": -56}
{"reaction": "C=Cc1ccc2ccc(C#N)nc2c1 + ClCl (chlorine) ⇌ C=Cc1ccc2ccc(C#N)nc2c1Cl + Cl (hydrogen chloride)", "type": "chlorination of the aromatic ring", "delta_h_kj_per_mol": -108}
{"reaction": "C=Cc1ccc2ccc(C#N)nc2c1 + Br (hydrogen bromide) ⇌ N#Cc1ccc2ccc(CCBr)cc2n1", "type": "addition of hydrogen bromide to the C=C bond", "delta_h_kj_per_mol": -60}
{"reaction": "C=Cc1ccc2ccc(C#N)nc2c1 + Br (hydrogen bromide) ⇌ CC(Br)c1ccc2ccc(C#N)nc2c1", "type": "addition of hydrogen bromide to the C=C bond", "delta_h_kj_per_mol": -67}
{"reaction": "C=Cc1ccc2ccc(C#N)nc2c1 + C=CC=C (1,3-butadiene) ⇌ N#Cc1ccc2ccc(C3CC=CCC3)cc2n1", "type": "Diels-Alder reaction with 1,3-butadiene", "delta_h_kj_per_mol": -158}
{"reaction": "C=Cc1ccc2ccc(C#N)nc2c1 + C (methane) ⇌ C#N (hydrogen cyanide) + C=Cc1ccc2ccc(C)nc2c1", "type": "exchange of groups with methane", "delta_h_kj_per_mol": 18}
{"reaction": "C=Cc1ccc2ccc(C#N)nc2c1 + ClCl (chlorine) ⇌ C=Cc1cc(Cl)c2ccc(C#N)nc2c1 + Cl (hydrogen chloride)", "type": "chlorination of the aromatic ring", "delta_h_kj_per_mol": -120}
{"reaction": "C=Cc1ccc2ccc(C#N)nc2c1 + O (water) ⇌ N#Cc1ccc2ccc(CCO)cc2n1", "type": "addition of water to the C=C bond", "delta_h_kj_per_mol": -29}
{"reaction": "C=Cc1ccc2ccc(C#N)nc2c1 + O (water) ⇌ CC(O)c1ccc2ccc(C#N)nc2c1", "type": "addition of water to the C=C bond", "delta_h_kj_per_mol": -41}